Reaction energies (computed, gas phase, 298.15 K, ±3 kJ/mol)

reaction	heat of reaction (kJ/mol)	Gibbs energy of reaction (kJ/mol)
CCN1CCOC(SC)C1 + OO = CCN1CCOC(S(C)=O)C1 + O	-211.7	-205.1
CCN1CCOC(SC)C1 + C = CC + CSC1CN(C)CCO1	15.2	12.6
CCN1CCOC(SC)C1 + ClCl = CSC1CN(CCCl)CCO1 + Cl	-114.3	-113.4
CCN1CCOC(SC)C1 + ClCl = CSC1CN(C(C)Cl)CCO1 + Cl	-150.6	-147.3